Reaction enthalpies from bond strengths (computed, isolated molecules, 298.15 K, bond dissociation enthalpies in kcal/mol, ±0.5 kcal/mol)

O=C(O)N1CCCOC1 + water (O) -> O=C(O)O + C1CNCOC1: ΔH 7.3 kcal/mol
  broken: C-N in O=C(O)N1CCCOC1 98.6, O-H in water (O) 118.6
  formed: C-O in O=C(O)O 111.2, N-H in C1CNCOC1 98.7